Bond dissociation enthalpies, computed (gas phase, 298.15 K, ±2 kJ/mol)

**C=Cc1nccc(Br)n1**

| bond | radicals formed | bond dissociation enthalpy (kJ/mol) |
| --- | --- | --- |
| C-C | [CH]=C + Brc1ccn[c]n1 | 485 |
| C-Br | C=Cc1n[c]ccn1 + [Br] | 320 |
| C-H | [CH]=Cc1nccc(Br)n1 + [H] | 471 |
| C-H | C=[C]c1nccc(Br)n1 + [H] | 472 |
| C-H | C=Cc1n[c]cc(Br)n1 + [H] | 447 |
| C-H | C=Cc1nc[c]c(Br)n1 + [H] | 485 |

**C=Cc1nccc(C#N)n1**

| bond | radicals formed | bond dissociation enthalpy (kJ/mol) |
| --- | --- | --- |
| C-C | [CH]=C + N#Cc1ccn[c]n1 | 487 |
| C-C | C=Cc1n[c]ccn1 + [C]#N | 515 |
| C-H | [CH]=Cc1nccc(C#N)n1 + [H] | 472 |
| C-H | C=[C]c1nccc(C#N)n1 + [H] | 473 |
| C-H | C=Cc1n[c]cc(C#N)n1 + [H] | 448 |
| C-H | C=Cc1nc[c]c(C#N)n1 + [H] | 486 |

**C=Cc1nccc(CF)n1**

| bond | radicals formed | bond dissociation enthalpy (kJ/mol) |
| --- | --- | --- |
| C-C | [CH]=C + FCc1ccn[c]n1 | 482 |
| C-C | C=Cc1n[c]ccn1 + [CH2]F | 417 |
| C-F | [CH2]c1ccnc(C=C)n1 + [F] | 425 |
| C-H | [CH]=Cc1nccc(CF)n1 + [H] | 471 |
| C-H | C=[C]c1nccc(CF)n1 + [H] | 470 |
| C-H | C=Cc1n[c]cc(CF)n1 + [H] | 445 |
| C-H | C=Cc1nc[c]c(CF)n1 + [H] | 486 |
| C-H | C=Cc1nccc([CH]F)n1 + [H] | 374 |

**C=Cc1nccc(N)n1**

| bond | radicals formed | bond dissociation enthalpy (kJ/mol) |
| --- | --- | --- |
| C-C | [CH]=C + Nc1ccn[c]n1 | 478 |
| C-N | C=Cc1n[c]ccn1 + [NH2] | 446 |
| C-H | [CH]=Cc1nccc(N)n1 + [H] | 470 |
| C-H | C=[C]c1nccc(N)n1 + [H] | 470 |
| C-H | C=Cc1n[c]cc(N)n1 + [H] | 447 |
| C-H | C=Cc1nc[c]c(N)n1 + [H] | 479 |
| N-H | C=Cc1nccc([NH])n1 + [H] | 418 |

**C=Cc1nccc(NC(C)=O)n1**

| bond | radicals formed | bond dissociation enthalpy (kJ/mol) |
| --- | --- | --- |
| C-C | [CH]=C + CC(=O)Nc1ccn[c]n1 | 481 |
| C-N | C=Cc1n[c]ccn1 + CC([NH])=O | 465 |
| C-N | C=Cc1nccc([NH])n1 + C[C]=O | 381 |
| C-C | C=Cc1nccc(N[C]=O)n1 + [CH3] | 373 |
| C-H | [CH]=Cc1nccc(NC(C)=O)n1 + [H] | 471 |
| C-H | C=[C]c1nccc(NC(C)=O)n1 + [H] | 470 |
| C-H | C=Cc1n[c]cc(NC(C)=O)n1 + [H] | 448 |
| C-H | C=Cc1nc[c]c(NC(C)=O)n1 + [H] | 484 |
| N-H | C=Cc1nccc([N]C(C)=O)n1 + [H] | 454 |
| C-H | [CH2]C(=O)Nc1ccnc(C=C)n1 + [H] | 410 |

**CC#Cc1ccnc(C(=O)OC)n1**

| bond | radicals formed | bond dissociation enthalpy (kJ/mol) |
| --- | --- | --- |
| C-C | [CH3] + [C]#Cc1ccnc(C(=O)OC)n1 | 534 |
| C-C | [C]#CC + COC(=O)c1n[c]ccn1 | 555 |
| C-C | CC#Cc1ccn[c]n1 + CO[C]=O | 407 |
| C-O | CC#Cc1ccnc([C]=O)n1 + C[O] | 412 |
| C-O | CC#Cc1ccnc(C([O])=O)n1 + [CH3] | 360 |
| C-H | [CH2]C#Cc1ccnc(C(=O)OC)n1 + [H] | 374 |
| C-H | CC#Cc1[c]cnc(C(=O)OC)n1 + [H] | 482 |
| C-H | CC#Cc1c[c]nc(C(=O)OC)n1 + [H] | 448 |
| C-H | [CH2]OC(=O)c1nccc(C#CC)n1 + [H] | 414 |

**CC(=O)Cc1ccnc(C2CC2)n1**

| bond | radicals formed | bond dissociation enthalpy (kJ/mol) |
| --- | --- | --- |
| C-C | [CH3] + O=[C]Cc1ccnc(C2CC2)n1 | 358 |
| C-C | C[C]=O + [CH2]c1ccnc(C2CC2)n1 | 308 |
| C-C | [CH2]C(C)=O + [c]1ccnc(C2CC2)n1 | 389 |
| C-C | CC(=O)Cc1ccn[c]n1 + [CH]1CC1 | 476 |
| C-H | [CH2]C(=O)Cc1ccnc(C2CC2)n1 + [H] | 403 |
| C-H | CC(=O)[CH]c1ccnc(C2CC2)n1 + [H] | 369 |
| C-H | CC(=O)Cc1[c]cnc(C2CC2)n1 + [H] | 482 |
| C-H | CC(=O)Cc1c[c]nc(C2CC2)n1 + [H] | 446 |
| C-H | CC(=O)Cc1ccnc([C]2CC2)n1 + [H] | 432 |
| C-H | CC(=O)Cc1ccnc(C2[CH]C2)n1 + [H] | 457 |

**CC(=O)Cc1ccncn1**

| bond | radicals formed | bond dissociation enthalpy (kJ/mol) |
| --- | --- | --- |
| C-C | [CH3] + O=[C]Cc1ccncn1 | 358 |
| C-C | C[C]=O + [CH2]c1ccncn1 | 306 |
| C-C | [CH2]C(C)=O + [c]1ccncn1 | 391 |
| C-H | [CH2]C(=O)Cc1ccncn1 + [H] | 402 |
| C-H | CC(=O)[CH]c1ccncn1 + [H] | 363 |
| C-H | CC(=O)Cc1[c]cncn1 + [H] | 480 |
| C-H | CC(=O)Cc1c[c]ncn1 + [H] | 448 |
| C-H | CC(=O)Cc1ccn[c]n1 + [H] | 455 |